# Bond dissociation enthalpies of C#CCS(=O)(=O)NCC=O, computed (gas phase, 298.15 K, ±0.5 kcal/mol)

| bond | radicals formed | bond dissociation enthalpy (kcal/mol) |
| --- | --- | --- |
| C-H | [C]#CCS(=O)(=O)NCC=O + hydrogen atom, [H] | 133.9 |
| C-C | [C]#C + [CH2]S(=O)(=O)NCC=O | 125.0 |
| N-H | C#CCS(=O)(=O)[N]CC=O + hydrogen atom, [H] | 104.7 |
| C-H | C#CCS(=O)(=O)NC[C]=O + hydrogen atom, [H] | 91.2 |
| C-H | C#C[CH]S(=O)(=O)NCC=O + hydrogen atom, [H] | 90.9 |
| C-N | C#CCS([NH])(=O)=O + [CH2]C=O | 83.0 |
| C-H | C#CCS(=O)(=O)N[CH]C=O + hydrogen atom, [H] | 81.5 |
| C-C | C#CCS(=O)(=O)N[CH2] + formyl radical, [CH]=O | 80.1 |
| N-S | C#CC[S](=O)=O + [NH]CC=O | 75.8 |
| C-S | C#C[CH2] + O=CCN[S](=O)=O | 61.4 |